**Heats of reaction (computed, isolated molecules, 298.15 K, machine-learned potential, ±0.04 eV)**

reaction                                                                                              reaction enthalpy (eV)
CN(C)CSCc1ccc([N+](=O)[O-])cc1 + ClCl -> CN(C)CSC(Cl)c1ccc([N+](=O)[O-])cc1 + Cl                      -1.172
CN(C)CSCc1ccc([N+](=O)[O-])cc1 + O[N+](=O)[O-] -> CN(C)CSCc1ccc([N+](=O)[O-])cc1[N+](=O)[O-] + O      -1.120
CN(C)CSCc1ccc([N+](=O)[O-])cc1 + C -> CSCN(C)C + Cc1ccc([N+](=O)[O-])cc1                              0.215
CN(C)CSCc1ccc([N+](=O)[O-])cc1 + OO -> CN(C)CS(=O)Cc1ccc([N+](=O)[O-])cc1 + O                         -2.178
CN(C)CSCc1ccc([N+](=O)[O-])cc1 + 3 [H][H] -> CN(C)CSCc1ccc(N)cc1 + 2 O                                -4.716
CN(C)CSCc1ccc([N+](=O)[O-])cc1 + ClCl -> CN(C)CSCc1ccc([N+](=O)[O-])cc1Cl + Cl                        -1.224
CN(C)CSCc1ccc([N+](=O)[O-])cc1 + O[N+](=O)[O-] -> CN(C)CSCc1ccc([N+](=O)[O-])c([N+](=O)[O-])c1 + O    -0.832
CN(C)CSCc1ccc([N+](=O)[O-])cc1 + ClCl -> CN(C)CSCc1ccc([N+](=O)[O-])c(Cl)c1 + Cl                      -0.981
CS(=O)(=O)c1cc(-c2ccccc2)ccc1CN + ClCl -> CS(=O)(=O)c1cc(-c2ccccc2Cl)ccc1CN + Cl                      -1.194
CS(=O)(=O)c1cc(-c2ccccc2)ccc1CN + O[N+](=O)[O-] -> CS(=O)(=O)c1cc(-c2ccccc2[N+](=O)[O-])ccc1CN + O    -1.130
CS(=O)(=O)c1cc(-c2ccccc2)ccc1CN + ClCl -> CS(=O)(=O)c1cc(-c2ccccc2)ccc1C(N)Cl + Cl                    -1.416
CS(=O)(=O)c1cc(-c2ccccc2)ccc1CN + C -> CN + Cc1ccc(-c2ccccc2)cc1S(C)(=O)=O                            0.229
CS(=O)(=O)c1cc(-c2ccccc2)ccc1CN + ClCl -> CS(=O)(=O)c1cc(-c2ccccc2)cc(Cl)c1CN + Cl                    -1.236
CS(=O)(=O)c1cc(-c2ccccc2)ccc1CN + ClCl -> NCc1ccc(-c2ccccc2)cc1S(=O)(=O)CCl + Cl                      -1.037
CS(=O)(=O)c1cc(-c2ccccc2)ccc1CN + O[N+](=O)[O-] -> CS(=O)(=O)c1cc(-c2cccc([N+](=O)[O-])c2)ccc1CN + O  -1.286
CCc1cc(F)nc(N(C)C)c1 + ClCl -> CC(Cl)c1cc(F)nc(N(C)C)c1 + Cl                                          -1.276
CCc1cc(F)nc(N(C)C)c1 + O[N+](=O)[O-] -> CCc1cc(N(C)C)nc(F)c1[N+](=O)[O-] + O                          -1.029
CCc1cc(F)nc(N(C)C)c1 + ClCl -> CCc1cc(F)nc(N(C)CCl)c1 + Cl                                            -1.416
CCc1cc(F)nc(N(C)C)c1 + C -> CC + Cc1cc(F)nc(N(C)C)c1                                                  0.111
CCc1cc(F)nc(N(C)C)c1 + ClCl -> CCc1cc(F)nc(N(C)C)c1Cl + Cl                                            -1.056
CCc1cc(F)nc(N(C)C)c1 + O[N+](=O)[O-] -> CCc1cc(F)nc(N(C)C)c1[N+](=O)[O-] + O                          -0.999
CCc1cc(F)nc(N(C)C)c1 + ClCl -> CCc1cc(N(C)C)nc(F)c1Cl + Cl                                            -1.156